One bond to hydrogen stretched or pressed: computed positions (Å) and forces (eV/Å, ±0.009); atoms in the order of the SMILES, hydrogens last

| molecule | bond | relaxed length (Å) | length (Å) | force on H, away from its neighbour (eV/Å) | energy above the relaxed shape (eV) |
| --- | --- | --- | --- | --- | --- |
| C/N=C/C[N+](=O)[O-] | C4–H13 | 1.089 | 1.198 | -2.666 | 0.161 |
| C=COC[N+](=O)[O-] | C4–H11 | 1.087 | 1.195 | -2.668 | 0.160 |

C/N=C/C[N+](=O)[O-]:

atom x y z Fx Fy Fz
C1 0.725 0.607 2.163 0.032 -0.017 -0.018
N2 -0.275 0.382 1.137 -0.031 0.000 -0.038
C3 0.138 0.256 -0.052 0.029 0.068 -0.039
C4 -0.855 0.049 -1.154 0.040 1.840 -1.553
N5 -0.478 -1.154 -1.959 0.063 0.087 -0.065
O6 0.640 -1.151 -2.454 -0.017 -0.014 0.016
O7 -1.298 -2.049 -2.064 -0.023 0.010 0.015
H8 0.515 1.555 2.652 -0.008 0.011 0.010
H9 0.634 -0.176 2.913 -0.003 0.002 0.004
H10 1.748 0.619 1.773 -0.009 -0.001 0.001
H11 1.193 0.297 -0.336 -0.004 -0.008 0.000
H12 -1.849 -0.115 -0.759 -0.021 0.056 -0.055
H13 -0.834 0.961 -1.930 -0.049 -2.033 1.724

C=COC[N+](=O)[O-]:

atom x y z Fx Fy Fz
C1 0.642 -1.536 -0.214 0.008 0.022 -0.007
C2 1.015 -0.479 -0.928 0.002 -0.018 0.016
O3 0.405 0.749 -0.973 -0.154 -0.059 0.060
C4 -0.768 0.871 -0.276 -1.399 -1.891 -0.327
N5 -0.542 0.975 1.225 -0.121 -0.110 -0.035
O6 -1.541 0.792 1.903 0.030 0.023 0.019
O7 0.566 1.253 1.629 0.019 0.012 -0.010
H8 -0.198 -1.547 0.462 0.002 0.000 0.009
H9 1.227 -2.437 -0.299 0.010 -0.012 -0.006
H10 1.878 -0.480 -1.574 0.008 0.006 -0.008
H11 -1.514 -0.052 -0.414 1.649 2.075 0.306
H12 -1.238 1.808 -0.554 -0.054 -0.050 -0.019